**Calculated electron affinities of radicals (gas phase, 298.15 K, ±0.02 eV)**

radical: anion | electron affinity (eV)
COCC(=O)N(C)C[NH]: COCC(=O)N(C)C[NH-] | 1.608
[NH]c1cccc2cc(Cc3ccccc3)[nH]c12: [NH-]c1cccc2cc(Cc3ccccc3)[nH]c12 | 1.615
N#C[C]1Cc2nc(F)[nH]c21: N#C[C-]1Cc2nc(F)[nH]c21 | 1.792
CSc1cccc(NC(=O)[CH]OC(C)=O)c1: CSc1cccc(NC(=O)[CH-]OC(C)=O)c1 | 2.012
Nc1cccc2c1[N]C(Cc1ccccc1)=C2: Nc1cccc2cc(Cc3ccccc3)[n-]c12 | 2.419
[CH2]C(=O)OCC(=O)Nc1cccc(SC)c1: [CH2-]C(=O)OCC(=O)Nc1cccc(SC)c1 | 2.663
[O]C(C=CC=O)C1CCC1: O=CC=CC([O-])C1CCC1 | 2.678
CSc1cccc([N]C(=O)COC(C)=O)c1: CSc1cccc([N-]C(=O)COC(C)=O)c1 | 3.000
O=[N+]([O-])c1nc([S])cs1: O=[N+]([O-])c1nc([S-])cs1 | 3.032
N#CC1CC2=C1[N]C(F)=N2: N#CC1Cc2nc(F)[n-]c21 | 3.255
[NH]C(=O)c1ccncc1: [NH-]C(=O)c1ccncc1 | 3.353